# Reaction energies (calculated, gas phase, 298.15 K, ±0.6 kcal/mol)

| reaction | type | ΔH (kcal/mol) |
| --- | --- | --- |
| C1=CC1c1cccs1 + [H][H] -> c1csc(C2CC2)c1 | hydrogenation of the C=C bond | -53.1 |
| C1=CC1c1cccs1 + O[N+](=O)[O-] -> O=[N+]([O-])c1ccsc1C1C=C1 + O | nitration of the aromatic ring with nitric acid | -29.5 |
| C1=CC1c1cccs1 + Cl -> ClC1CC1c1cccs1 | addition of hydrogen chloride to the C=C bond | -36.8 |
| C1=CC1c1cccs1 + ClCl -> Clc1ccsc1C1C=C1 + Cl | chlorination of the aromatic ring | -27.2 |
| C1=CC1c1cccs1 + ClCl -> ClC1(c2cccs2)C=C1 + Cl | chlorination of a saturated carbon | -31.9 |
| C1=CC1c1cccs1 + ClCl -> Clc1csc(C2C=C2)c1 + Cl | chlorination of the aromatic ring | -28.2 |
| C1=CC1c1cccs1 + BrBr -> BrC1C(Br)C1c1cccs1 | addition of bromine to the C=C bond | -47.2 |
| C1=CC1c1cccs1 + Br -> BrC1CC1c1cccs1 | addition of hydrogen bromide to the C=C bond | -38.8 |